**Conformers, computed (isolated molecules, atoms numbered as in the SMILES, hydrogens last, machine-learned potential, ±0.1 kcal/mol)**

**CC(=O)NC[C@@H](Cl)C(C)C**

conformer: shape | energy above the lowest (kcal/mol)
1: C1-C2-N4-C5 -173°; C2-N4-C5-C6 76°; N4-C5-C6-Cl7 65°; C5-C6-C8-C9 -60° | 0.00
2: C1-C2-N4-C5 -171°; C2-N4-C5-C6 78°; N4-C5-C6-Cl7 59°; C5-C6-C8-C9 177° | 0.46
3: C1-C2-N4-C5 -176°; C2-N4-C5-C6 80°; N4-C5-C6-Cl7 66°; C5-C6-C8-C9 72° | 0.48
4: C1-C2-N4-C5 179°; C2-N4-C5-C6 101°; N4-C5-C6-Cl7 168°; C5-C6-C8-C9 170° | 1.20

**CC(=O)NC[C@@H](Cl)C(N)=O**

1: C1-C2-N4-C5 176°; C2-N4-C5-C6 -82°; N4-C5-C6-Cl7 171°; C5-C6-C8-N9 -170°; C6-C8-N9-H18 17° | 0.00
2: C1-C2-N4-C5 174°; C2-N4-C5-C6 -81°; N4-C5-C6-Cl7 171°; C5-C6-C8-N9 -171°; C6-C8-N9-H18 175° | 0.01
3: C1-C2-N4-C5 176°; C2-N4-C5-C6 -83°; N4-C5-C6-Cl7 171°; C5-C6-C8-N9 -171°; C6-C8-N9-H18 175° | 0.02
4: C1-C2-N4-C5 -174°; C2-N4-C5-C6 68°; N4-C5-C6-Cl7 56°; C5-C6-C8-N9 -149°; C6-C8-N9-H18 178° | 1.75

**CC(=O)NC[C@@H](Cl)CN**

1: C1-C2-N4-C5 175°; C2-N4-C5-C6 -94°; N4-C5-C6-Cl7 -60°; C5-C6-C8-N9 62°; C6-C8-N9-H19 155°; hydrogen bond N9-H···O3 2.14 Å | 0.00
2: C1-C2-N4-C5 176°; C2-N4-C5-C6 -76°; N4-C5-C6-Cl7 -172°; C5-C6-C8-N9 -49°; C6-C8-N9-H19 -180° | 2.47
3: C1-C2-N4-C5 -173°; C2-N4-C5-C6 126°; N4-C5-C6-Cl7 -60°; C5-C6-C8-N9 -63°; C6-C8-N9-H19 174°; hydrogen bond N4-H···N9 2.15 Å | 2.94
4: C1-C2-N4-C5 -173°; C2-N4-C5-C6 80°; N4-C5-C6-Cl7 61°; C5-C6-C8-N9 175°; C6-C8-N9-H19 66° | 2.94
5: C1-C2-N4-C5 -172°; C2-N4-C5-C6 78°; N4-C5-C6-Cl7 64°; C5-C6-C8-N9 67°; C6-C8-N9-H19 56° | 3.32

**CC(=O)NC[C@@H](Cl)Oc1ccccc1**

1: C1-C2-N4-C5 -173°; C2-N4-C5-C6 73°; N4-C5-C6-Cl7 60°; C5-C6-O8-C9 162°; C6-O8-C9-C10 -173° | 0.00
2: C1-C2-N4-C5 -175°; C2-N4-C5-C6 74°; N4-C5-C6-Cl7 67°; C5-C6-O8-C9 97°; C6-O8-C9-C10 164° | 1.38
3: C1-C2-N4-C5 -176°; C2-N4-C5-C6 119°; N4-C5-C6-Cl7 -63°; C5-C6-O8-C9 165°; C6-O8-C9-C10 3° | 1.47
4: C1-C2-N4-C5 176°; C2-N4-C5-C6 -75°; N4-C5-C6-Cl7 -178°; C5-C6-O8-C9 -40°; C6-O8-C9-C10 138° | 2.65
5: C1-C2-N4-C5 -174°; C2-N4-C5-C6 78°; N4-C5-C6-Cl7 61°; C5-C6-O8-C9 -44°; C6-O8-C9-C10 104° | 3.22

**CC(=O)NC[C@@H](Cl)c1ccc(F)cc1**

1: C1-C2-N4-C5 -174°; C2-N4-C5-C6 74°; N4-C5-C6-Cl7 62°; C5-C6-C8-C9 100° | 0.00
2: C1-C2-N4-C5 -172°; C2-N4-C5-C6 73°; N4-C5-C6-Cl7 61°; C5-C6-C8-C9 -69° | 0.21
3: C1-C2-N4-C5 173°; C2-N4-C5-C6 -70°; N4-C5-C6-Cl7 -178°; C5-C6-C8-C9 -68° | 0.51
4: C1-C2-N4-C5 178°; C2-N4-C5-C6 -72°; N4-C5-C6-Cl7 -180°; C5-C6-C8-C9 108° | 0.51
5: C1-C2-N4-C5 173°; C2-N4-C5-C6 -100°; N4-C5-C6-Cl7 -67°; C5-C6-C8-C9 -88° | 1.14

**CC(=O)O[C@@H](Cl)CCc1ccccc1**

1: C1-C2-O4-C5 -177°; C2-O4-C5-Cl6 82°; O4-C5-C7-C8 178°; C5-C7-C8-C9 -59°; C7-C8-C9-C10 -74° | 0.00
2: C1-C2-O4-C5 -176°; C2-O4-C5-Cl6 85°; O4-C5-C7-C8 64°; C5-C7-C8-C9 63°; C7-C8-C9-C10 79° | 0.07
3: C1-C2-O4-C5 179°; C2-O4-C5-Cl6 97°; O4-C5-C7-C8 76°; C5-C7-C8-C9 -63°; C7-C8-C9-C10 -69° | 0.10
4: C1-C2-O4-C5 -175°; C2-O4-C5-Cl6 84°; O4-C5-C7-C8 177°; C5-C7-C8-C9 -178°; C7-C8-C9-C10 95° | 0.80
5: C1-C2-O4-C5 176°; C2-O4-C5-Cl6 159°; O4-C5-C7-C8 -53°; C5-C7-C8-C9 75°; C7-C8-C9-C10 60° | 0.99